## Heats of reaction (computed, isolated molecules, 298.15 K, ±0.03 eV)

| reaction | type | reaction enthalpy (eV) |
| --- | --- | --- |
| O=C(NCC1CC1)OCBr + ClCl → O=C(NCC1(Cl)CC1)OCBr + Cl | chlorination of a saturated carbon | -1.252 |
| O=C(NCC1CC1)OCBr + O → NCC1CC1 + O=C(O)OCBr | hydrolysis of the C(=O)-N bond | 0.465 |
| O=C(NCC1CC1)OCBr + [H][H] → CC(C)CNC(=O)OCBr | opening of the three-membered ring with hydrogen | -1.643 |
| O=C(NCC1CC1)OCBr + ClCl → O=C(NCC1CC1Cl)OCBr + Cl | chlorination of a saturated carbon | -1.133 |
| O=C(NCC1CC1)OCBr + Cl → O=C(NCC1CC1)OCCl + Br | exchange of bromine for chlorine | 0.144 |
| O=C(NCC1CC1)OCBr + C → CC1CC1 + CNC(=O)OCBr | exchange of groups with methane | 0.331 |
| O=C(NCC1CC1)OCBr + O → O=C(O)NCC1CC1 + OCBr | hydrolysis of the C(=O)-O bond | 0.052 |
| O=C(NCC1CC1)OCBr + N → NCOC(=O)NCC1CC1 + Br | exchange of bromine for amino | -0.056 |
| O=C(NCC1CC1)OCC(F)(F)F + ClCl → O=C(NCC1CC1Cl)OCC(F)(F)F + Cl | chlorination of a saturated carbon | -1.221 |
| O=C(NCC1CC1)OCC(F)(F)F + ClCl → O=C(NCC1CC1)OC(Cl)C(F)(F)F + Cl | chlorination of a saturated carbon | -1.147 |
| O=C(NCC1CC1)OCC(F)(F)F + [H][H] → CCCCNC(=O)OCC(F)(F)F | opening of the three-membered ring with hydrogen | -1.558 |
| O=C(NCC1CC1)OCC(F)(F)F + O → NCC1CC1 + O=C(O)OCC(F)(F)F | hydrolysis of the C(=O)-N bond | 0.462 |
| O=C(NCC1CC1)OCC(F)(F)F + C → CCOC(=O)NCC1CC1 + FC(F)F | exchange of groups with methane | 0.217 |
| O=C(NCC1CC1)OCC(F)(F)F + [H][H] → CC(C)CNC(=O)OCC(F)(F)F | opening of the three-membered ring with hydrogen | -1.653 |
| O=C(NCC1CC1)OCC(F)(F)F + C → CC1CC1 + CNC(=O)OCC(F)(F)F | exchange of groups with methane | 0.227 |
| O=C(NCC1CC1)OCC(F)(F)F + O → O=C(O)NCC1CC1 + OCC(F)(F)F | hydrolysis of the C(=O)-O bond | 0.078 |
| O=C(NCC1CC1)OCCO + [H][H] → CC(C)CNC(=O)OCCO | opening of the three-membered ring with hydrogen | -1.642 |
| O=C(NCC1CC1)OCCO + ClCl → O=C(NCC1CC1Cl)OCCO + Cl | chlorination of a saturated carbon | -1.151 |
| O=C(NCC1CC1)OCCO + C → CCOC(=O)NCC1CC1 + CO | exchange of groups with methane | 0.292 |
| O=C(NCC1CC1)OCCO + C → CC1CC1 + CNC(=O)OCCO | exchange of groups with methane | 0.217 |
| O=C(NCC1CC1)OCCO → O=CCOC(=O)NCC1CC1 + [H][H] | loss of hydrogen from the alcohol | 0.889 |
| O=C(NCC1CC1)OCCO + O → NCC1CC1 + O=C(O)OCCO | hydrolysis of the C(=O)-N bond | 0.426 |
| O=C(NCC1CC1)OCCO → C=COC(=O)NCC1CC1 + O | loss of water | 0.397 |
| O=C(NCC1CC1)OCCO + [H][H] → CCCCNC(=O)OCCO | opening of the three-membered ring with hydrogen | -1.488 |
| O=C(NCC1CC1)OCCc1ccccc1 + C → CCc1ccccc1 + COC(=O)NCC1CC1 | exchange of groups with methane | 0.282 |
| O=C(NCC1CC1)OCCc1ccccc1 + O[N+](=O)[O-] → O=C(NCC1CC1)OCCc1ccccc1[N+](=O)[O-] + O | nitration of the aromatic ring with nitric acid | -1.291 |
| O=C(NCC1CC1)OCCc1ccccc1 + O → O=C(O)NCC1CC1 + OCCc1ccccc1 | hydrolysis of the C(=O)-O bond | 0.164 |
| O=C(NCC1CC1)OCCc1ccccc1 + O[N+](=O)[O-] → O=C(NCC1CC1)OCCc1cccc([N+](=O)[O-])c1 + O | nitration of the aromatic ring with nitric acid | -1.327 |
| O=C(NCC1CC1)OCCc1ccccc1 + [H][H] → CCCCNC(=O)OCCc1ccccc1 | opening of the three-membered ring with hydrogen | -1.530 |
| O=C(NCC1CC1)OCCc1ccccc1 + C → CCOC(=O)NCC1CC1 + Cc1ccccc1 | exchange of groups with methane | 0.157 |
| O=C(NCC1CC1)OCCc1ccccc1 + ClCl → O=C(NCC1CC1)OCCc1cccc(Cl)c1 + Cl | chlorination of the aromatic ring | -1.264 |
| O=C(NCC1CC1)OCCc1ccccc1 + ClCl → O=C(NC(Cl)C1CC1)OCCc1ccccc1 + Cl | chlorination of a saturated carbon | -1.348 |
| O=C(NCCO)OCC(F)(F)F + O → NCCO + O=C(O)OCC(F)(F)F | hydrolysis of the C(=O)-N bond | 0.401 |
| O=C(NCCO)OCC(F)(F)F → C=CNC(=O)OCC(F)(F)F + O | loss of water | 0.286 |
| O=C(NCCO)OCC(F)(F)F + C → CCOC(=O)NCCO + FC(F)F | exchange of groups with methane | 0.184 |
| O=C(NCCO)OCC(F)(F)F + ClCl → O=C(NC(Cl)CO)OCC(F)(F)F + Cl | chlorination of a saturated carbon | -1.394 |
| O=C(NCCO)OCC(F)(F)F + C → CC(F)(F)F + COC(=O)NCCO | exchange of groups with methane | -0.044 |
| O=C(NCCO)OCC(F)(F)F + ClCl → O=C(NCCO)OC(Cl)C(F)(F)F + Cl | chlorination of a saturated carbon | -1.141 |
| O=C(NCCO)OCC(F)(F)F → O=CCNC(=O)OCC(F)(F)F + [H][H] | loss of hydrogen from the alcohol | 0.794 |
| O=C(NCCO)OCC(F)(F)F + O → O=C(O)NCCO + OCC(F)(F)F | hydrolysis of the C(=O)-O bond | 0.064 |
| O=C(NCCO)OCC1CC1 + [H][H] → CCCCOC(=O)NCCO | opening of the three-membered ring with hydrogen | -1.573 |
| O=C(NCCO)OCC1CC1 + C → CC1CC1 + COC(=O)NCCO | exchange of groups with methane | 0.241 |
| O=C(NCCO)OCC1CC1 → O=CCNC(=O)OCC1CC1 + [H][H] | loss of hydrogen from the alcohol | 0.785 |
| O=C(NCCO)OCC1CC1 → C=CNC(=O)OCC1CC1 + O | loss of water | 0.260 |
| O=C(NCCO)OCC1CC1 + O → NCCO + O=C(O)OCC1CC1 | hydrolysis of the C(=O)-N bond | 0.339 |
| O=C(NCCO)OCC1CC1 + O → O=C(O)NCCO + OCC1CC1 | hydrolysis of the C(=O)-O bond | 0.158 |
| O=C(NCCO)OCC1CC1 + [H][H] → CC(C)COC(=O)NCCO | opening of the three-membered ring with hydrogen | -1.657 |
| O=C(NCCO)OCC1CC1 + C → CCNC(=O)OCC1CC1 + CO | exchange of groups with methane | 0.289 |
| O=C(NCCO)OCCc1ccccc1 + O → NCCO + O=C(O)OCCc1ccccc1 | hydrolysis of the C(=O)-N bond | 0.412 |
| O=C(NCCO)OCCc1ccccc1 + ClCl → O=C(NC(Cl)CO)OCCc1ccccc1 + Cl | chlorination of a saturated carbon | -1.322 |
| O=C(NCCO)OCCc1ccccc1 → C=CNC(=O)OCCc1ccccc1 + O | loss of water | 0.332 |
| O=C(NCCO)OCCc1ccccc1 + ClCl → O=C(NCCO)OCC(Cl)c1ccccc1 + Cl | chlorination of a saturated carbon | -1.244 |
| O=C(NCCO)OCCc1ccccc1 + O[N+](=O)[O-] → O=C(NCCO)OCCc1ccccc1[N+](=O)[O-] + O | nitration of the aromatic ring with nitric acid | -1.184 |
| O=C(NCCO)OCCc1ccccc1 + C → CCO + CNC(=O)OCCc1ccccc1 | exchange of groups with methane | 0.318 |
| O=C(NCCO)OCCc1ccccc1 → O=CCNC(=O)OCCc1ccccc1 + [H][H] | loss of hydrogen from the alcohol | 0.853 |
| O=C(NCCO)OCCc1ccccc1 + ClCl → O=C(NCCO)OCCc1ccc(Cl)cc1 + Cl | chlorination of the aromatic ring | -1.198 |
| O=C(NCCO)OCCl + O → NCCO + O=C(O)OCCl | hydrolysis of the C(=O)-N bond | 0.294 |
| O=C(NCCO)OCCl + O → O=C(NCCO)OCO + Cl | exchange of chlorine for hydroxyl | -0.213 |
| O=C(NCCO)OCCl → C=CNC(=O)OCCl + O | loss of water | 0.265 |
| O=C(NCCO)OCCl + O → O=C(O)NCCO + OCCl | hydrolysis of the C(=O)-O bond | -0.070 |
| O=C(NCCO)OCCl + ClCl → O=C(NCCO)OC(Cl)Cl + Cl | chlorination of a saturated carbon | -1.208 |
| O=C(NCCO)OCCl + C → CCNC(=O)OCCl + CO | exchange of groups with methane | 0.265 |
| O=C(NCCO)OCCl + C → CCO + CNC(=O)OCCl | exchange of groups with methane | 0.207 |
| O=C(NCCO)OCCl → O=CCNC(=O)OCCl + [H][H] | loss of hydrogen from the alcohol | 0.765 |
| O=C(NCCO)OCF + C → CCNC(=O)OCF + CO | exchange of groups with methane | 0.271 |
| O=C(NCCO)OCF + ClCl → O=C(NCC(O)Cl)OCF + Cl | chlorination of a saturated carbon | -1.467 |
| O=C(NCCO)OCF + C → CCO + CNC(=O)OCF | exchange of groups with methane | 0.233 |
| O=C(NCCO)OCF + ClCl → O=C(NCCO)OC(F)Cl + Cl | chlorination of a saturated carbon | -1.257 |
| O=C(NCCO)OCF → O=CCNC(=O)OCF + [H][H] | loss of hydrogen from the alcohol | 0.835 |
| O=C(NCCO)OCF → C=CNC(=O)OCF + O | loss of water | 0.341 |
| O=C(NCCO)OCF + O → NCCO + O=C(O)OCF | hydrolysis of the C(=O)-N bond | 0.382 |
| O=C(NCCO)OCF + O → O=C(O)NCCO + OCF | hydrolysis of the C(=O)-O bond | -0.006 |
| O=C(NCCO)OCS → C=CNC(=O)OCS + O | loss of water | 0.325 |
| O=C(NCCO)OCS + C → CCO + CNC(=O)OCS | exchange of groups with methane | 0.237 |
| O=C(NCCO)OCS + ClCl → O=C(NC(Cl)CO)OCS + Cl | chlorination of a saturated carbon | -1.313 |
| O=C(NCCO)OCS + C → CCNC(=O)OCS + CO | exchange of groups with methane | 0.276 |
| O=C(NCCO)OCS + ClCl → O=C(NCCO)OC(S)Cl + Cl | chlorination of a saturated carbon | -1.085 |
| O=C(NCCO)OCS → O=CCNC(=O)OCS + [H][H] | loss of hydrogen from the alcohol | 0.783 |
| O=C(NCCO)OCS + O → O=C(O)NCCO + OCS | hydrolysis of the C(=O)-O bond | 0.120 |
| O=C(NCCO)OCS + O → NCCO + O=C(O)OCS | hydrolysis of the C(=O)-N bond | 0.365 |
| O=C(NCCc1ccccc1)OCBr + ClCl → O=C(NCC(Cl)c1ccccc1)OCBr + Cl | chlorination of a saturated carbon | -1.188 |
| O=C(NCCc1ccccc1)OCBr + O[N+](=O)[O-] → O=C(NCCc1cccc([N+](=O)[O-])c1)OCBr + O | nitration of the aromatic ring with nitric acid | -1.318 |
| O=C(NCCc1ccccc1)OCBr + N → NCOC(=O)NCCc1ccccc1 + Br | exchange of bromine for amino | -0.071 |
| O=C(NCCc1ccccc1)OCBr + O → NCCc1ccccc1 + O=C(O)OCBr | hydrolysis of the C(=O)-N bond | 0.468 |
| O=C(NCCc1ccccc1)OCBr + ClCl → O=C(NCCc1ccccc1Cl)OCBr + Cl | chlorination of the aromatic ring | -1.208 |
| O=C(NCCc1ccccc1)OCBr + Cl → O=C(NCCc1ccccc1)OCCl + Br | exchange of bromine for chlorine | 0.064 |
| O=C(NCCc1ccccc1)OCBr + ClCl → O=C(NCCc1cccc(Cl)c1)OCBr + Cl | chlorination of the aromatic ring | -1.275 |
| O=C(NCCc1ccccc1)OCBr + C → CCc1ccccc1 + CNC(=O)OCBr | exchange of groups with methane | 0.358 |
| O=C(NCCc1ccccc1)OCC(F)(F)F + C → CCNC(=O)OCC(F)(F)F + Cc1ccccc1 | exchange of groups with methane | 0.193 |
| O=C(NCCc1ccccc1)OCC(F)(F)F + C → CCOC(=O)NCCc1ccccc1 + FC(F)F | exchange of groups with methane | 0.231 |
| O=C(NCCc1ccccc1)OCC(F)(F)F + ClCl → O=C(NCCc1ccc(Cl)cc1)OCC(F)(F)F + Cl | chlorination of the aromatic ring | -1.271 |
| O=C(NCCc1ccccc1)OCC(F)(F)F + O[N+](=O)[O-] → O=C(NCCc1ccc([N+](=O)[O-])cc1)OCC(F)(F)F + O | nitration of the aromatic ring with nitric acid | -1.282 |
| O=C(NCCc1ccccc1)OCC(F)(F)F + ClCl → O=C(NC(Cl)Cc1ccccc1)OCC(F)(F)F + Cl | chlorination of a saturated carbon | -1.281 |
| O=C(NCCc1ccccc1)OCC(F)(F)F + ClCl → O=C(NCCc1cccc(Cl)c1)OCC(F)(F)F + Cl | chlorination of the aromatic ring | -1.215 |
| O=C(NCCc1ccccc1)OCC(F)(F)F + O → O=C(O)NCCc1ccccc1 + OCC(F)(F)F | hydrolysis of the C(=O)-O bond | 0.103 |
| O=C(NCCc1ccccc1)OCC(F)(F)F + ClCl → O=C(NCCc1ccccc1)OC(Cl)C(F)(F)F + Cl | chlorination of a saturated carbon | -1.139 |